Isomers, computed (isolated molecules, 298.15 K, ±0.19 kcal/mol)

C5H7FO2

{"isomer": "O/C(=C\\F)C[C@H]1CO1", "relative_enthalpy_kcal_per_mol": 0.0}
{"isomer": "O/C(=C/F)C[C@H]1CO1", "relative_enthalpy_kcal_per_mol": 0.4}

C9H17N

{"isomer": "C1CC[C@H]2NCCC[C@H]2C1", "relative_enthalpy_kcal_per_mol": 1.9}
{"isomer": "C1CC[C@H]2NCCC[C@@H]2C1", "relative_enthalpy_kcal_per_mol": 0.0}